Conformers, calculated (isolated molecules, atoms numbered as in the SMILES, hydrogens last, from a machine-learned potential, ±0.4 kJ/mol)

NC[C@@H]1CC[C@@H]2CC[C@H]21:

conformer	shape	energy above the lowest (kJ/mol)
1	H10-N1-C2-C3 61°; N1-C2-C3-C4 179°	0.00
2	H10-N1-C2-C3 62°; N1-C2-C3-C4 177°	2.08
3	H10-N1-C2-C3 -59°; N1-C2-C3-C4 -63°	2.44
4	H10-N1-C2-C3 -64°; N1-C2-C3-C4 -61°	2.62
5	H10-N1-C2-C3 -59°; N1-C2-C3-C4 64°	4.77

NC[C@@H]1CC[C@H]2CC[C@H]21:

conformer	shape	energy above the lowest (kJ/mol)
1	H10-N1-C2-C3 176°; N1-C2-C3-C4 -63°	0.00
2	H10-N1-C2-C3 -57°; N1-C2-C3-C4 -65°	0.59
3	H10-N1-C2-C3 -61°; N1-C2-C3-C4 -176°	0.74
4	H10-N1-C2-C3 65°; N1-C2-C3-C4 60°	5.56
5	H10-N1-C2-C3 -64°; N1-C2-C3-C4 61°	7.74

NC[C@@H]1CC[C@@H]2CCN[C@@H]21:

conformer	shape	energy above the lowest (kJ/mol)
1	H11-N1-C2-C3 63°; N1-C2-C3-C4 173°	0.00
2	H11-N1-C2-C3 59°; N1-C2-C3-C4 172°	6.25
3	H11-N1-C2-C3 179°; N1-C2-C3-C4 -175°	6.61
4	H11-N1-C2-C3 -55°; N1-C2-C3-C4 -64°	6.64
5	H11-N1-C2-C3 65°; N1-C2-C3-C4 -66°	6.69